Calculated positions (Å), displacements from the relaxed shape (Å), forces (eV/Å, ±0.009) and work on the way back, half of force times distance (eV), a distorted molecule. Atoms in the order of the SMILES, hydrogens last

## COOCc1ccco1

{"atoms": ["C", "O", "O", "C", "C", "C", "C", "C", "O", "H", "H", "H", "H", "H", "H", "H", "H"],
 "positions": [[-1.542, 1.194, 1.51], [-0.515, 1.959, 0.912], [-0.796, 1.886, -0.562], [0.329, 1.32, -1.104], [0.584, -0.138, -0.828], [1.424, -0.761, 0.046], [1.02, -2.088, 0.049], [0.076, -2.277, -0.768], [-0.295, -0.979, -1.319], [-2.457, 1.41, 1.376], [-1.316, 1.243, 2.574], [-1.307, 0.127, 1.305], [0.077, 1.387, -2.21], [1.22, 1.925, -0.954], [2.311, -0.285, 0.558], [1.6, -2.874, 0.601], [-0.497, -3.086, -1.084]],
 "displacements": [[-0.109, 0.041, -0.024], [-0.027, -0.014, 0.039], [0.018, 0.005, -0.023], [0.006, 0.021, 0.057], [0.039, -0.023, -0.047], [-0.019, -0.037, 0.013], [-0.089, 0.028, 0.012], [0.045, -0.037, 0.007], [0.033, 0.054, -0.033], [-0.01, -0.079, 0.053], [-0.102, -0.035, -0.019], [0.009, 0.02, 0.056], [-0.026, 0.0, 0.015], [0.007, 0.042, -0.029], [0.074, -0.049, -0.012], [-0.002, 0.036, 0.034], [0.068, -0.009, 0.001]],
 "forces": [[7.747, -3.496, 1.937], [-0.907, 0.546, -0.795], [-0.607, 0.179, 1.672], [0.76, -0.679, -2.939], [0.465, 1.799, 1.535], [1.709, 2.745, 0.309], [5.519, -2.327, 4.248], [-4.283, 2.211, -3.535], [-0.611, -3.058, -0.31], [-6.427, 2.104, -1.663], [-0.008, 0.444, 0.179], [-0.638, 0.434, -0.287], [0.387, 0.006, 1.012], [0.09, -0.047, 0.318], [-1.437, -0.734, -0.575], [-0.999, 0.761, -0.627], [-0.762, -0.888, -0.478]],
 "work": [[0.517], [0.007], [0.024], [0.089], [0.048], [0.065], [0.253], [0.15], [0.088], [0.095], [0.009], [0.007], [-0.003], [0.005], [0.032], [-0.004], [0.022]]}

Sum of the work: 1.403 eV. Energy above the relaxed shape: 1.354 eV